## Effects of one substituent, computed (gas phase, 298.15 K, machine-learned potential, ±0.6 kcal/mol)

### Addition of hydrogen cyanide to the carbonyl group with C#N

amino: C=CC(=O)CN; C=CC(O)(C#N)CN; -11.8
aminomethyl: C=CC(=O)CCN; C=CC(O)(C#N)CCN; -11.8
methoxymethyl: C=CC(=O)CCOC; C=CC(O)(C#N)CCOC; -11.7
methoxycarbonyl: C=CC(=O)CC(=O)OC; C=CC(O)(C#N)CC(=O)OC; -11.6
4-methoxyphenyl: C=CC(=O)Cc1ccc(OC)cc1; C=CC(O)(C#N)Cc1ccc(OC)cc1; -10.9
oxiranyl: C=CC(=O)CC1CO1; C=CC(O)(C#N)CC1CO1; -10.7
phenoxy: C=CC(=O)COc1ccccc1; C=CC(O)(C#N)COc1ccccc1; -10.7
2-thienyl: C=CC(=O)Cc1cccs1; C=CC(O)(C#N)Cc1cccs1; -10.4
4-methylphenyl: C=CC(=O)Cc1ccc(C)cc1; C=CC(O)(C#N)Cc1ccc(C)cc1; -10.4
trifluoromethoxy: C=CC(=O)COC(F)(F)F; C=CC(O)(C#N)COC(F)(F)F; -10.3
vinyl: C=CCC(=O)C=C; C=CCC(O)(C#N)C=C; -10.3
ethynyl: C#CCC(=O)C=C; C#CCC(O)(C#N)C=C; -10.1
methylsulfinyl: C=CC(=O)CS(C)=O; C=CC(O)(C#N)CS(C)=O; -10.1
4-nitrophenyl: C=CC(=O)Cc1ccc([N+](=O)[O-])cc1; C=CC(O)(C#N)Cc1ccc([N+](=O)[O-])cc1; -9.9
4-pyridyl: C=CC(=O)Cc1ccncc1; C=CC(O)(C#N)Cc1ccncc1; -9.8
chloro: C=CC(=O)CCl; C=CC(O)(C#N)CCl; -9.7
ethyl: C=CC(=O)CCC; C=CC(O)(C#N)CCC; -9.5
propargyl: C#CCCC(=O)C=C; C#CCCC(O)(C#N)C=C; -8.8
chloromethyl: C=CC(=O)CCCl; C=CC(O)(C#N)CCCl; -8.6
silyl: C=CC(=O)C[SiH3]; C=CC(O)(C#N)C[SiH3]; -7.2

### Bond dissociation enthalpy

substituent: molecule; product; bond dissociation enthalpy (kcal/mol)
propargyl: C#CCCN(C=O)Cc1ccco1; C#CCCN([CH]c1ccco1)C=O + [H]; 82.0
H: CN(C=O)Cc1ccco1; CN([CH]c1ccco1)C=O + [H]; 82.3
isopropenyl: C=C(C)CN(C=O)Cc1ccco1; C=C(C)CN([CH]c1ccco1)C=O + [H]; 83.1
hydroxy: O=CN(CO)Cc1ccco1; O=CN([CH]c1ccco1)CO + [H]; 83.5
isopropyl: CC(C)CN(C=O)Cc1ccco1; CC(C)CN([CH]c1ccco1)C=O + [H]; 83.7
vinyl: C=CCN(C=O)Cc1ccco1; C=CCN([CH]c1ccco1)C=O + [H]; 84.0

### Hydration of the carbonyl group with O

substituent: molecule; product; reaction enthalpy (kcal/mol)
trifluoromethyl: O=C(CC(F)(F)F)CP(=O)(O)O; O=P(O)(O)CC(O)(O)CC(F)(F)F; -11.7
methylthio: CSCC(=O)CP(=O)(O)O; CSCC(O)(O)CP(=O)(O)O; -11.3
phenyl: O=C(Cc1ccccc1)CP(=O)(O)O; O=P(O)(O)CC(O)(O)Cc1ccccc1; -11.0
acetamido: CC(=O)NCC(=O)CP(=O)(O)O; CC(=O)NCC(O)(O)CP(=O)(O)O; -10.2
H: CC(=O)CP(=O)(O)O; CC(O)(O)CP(=O)(O)O; -6.9
tert-butyl: CC(C)(C)CC(=O)CP(=O)(O)O; CC(C)(C)CC(O)(O)CP(=O)(O)O; -5.9
isopropyl: CC(C)CC(=O)CP(=O)(O)O; CC(C)CC(O)(O)CP(=O)(O)O; -4.4